**Conformers (computed, gas phase, atoms numbered as in the SMILES, hydrogens last, ±0.004 eV)**

**N#C[C@@](O)(CN)COC(F)(F)F**

conformer: shape, energy above the lowest (eV)
- 1: C2-C3-O4-H13 82°; C2-C3-C5-N6 -70°; C3-C5-N6-H16 -157°; C2-C3-C7-O8 -62°; C3-C7-O8-C9 175°; hydrogen bond O4-H···N6 2.10 Å, 0.000
- 2: C2-C3-O4-H13 84°; C2-C3-C5-N6 -69°; C3-C5-N6-H16 82°; C2-C3-C7-O8 -171°; C3-C7-O8-C9 -168°; hydrogen bond O4-H···N6 2.12 Å, 0.011
- 3: C2-C3-O4-H13 81°; C2-C3-C5-N6 -69°; C3-C5-N6-H16 -158°; C2-C3-C7-O8 56°; C3-C7-O8-C9 175°; hydrogen bond O4-H···N6 2.12 Å, 0.066
- 4: C2-C3-O4-H13 -72°; C2-C3-C5-N6 179°; C3-C5-N6-H16 -173°; C2-C3-C7-O8 67°; C3-C7-O8-C9 -180°, 0.070

19
N#C[C@@](O)(CN)COC(F)(F)F conformer 1, 0.000 eV
N 0.7972 1.2891 2.5049
C 0.4097 0.5397 1.7144
C -0.1670 -0.3997 0.7162
O -0.4405 -1.6372 1.3129
C -1.4643 0.2161 0.1782
N -2.4416 0.1826 1.2607
C 0.8384 -0.6845 -0.3844
O 1.1136 0.5574 -1.0362
C 2.0724 0.5041 -1.9730
F 1.7723 -0.3568 -2.9521
F 2.2034 1.7054 -2.4974
F 3.2505 0.1244 -1.4755
H -1.3017 -1.5149 1.7426
H -1.8138 -0.4296 -0.6269
H -1.2649 1.2082 -0.2276
H -3.3839 0.2195 0.9024
H -2.3198 0.9710 1.8827
H 0.3922 -1.3905 -1.0828
H 1.7477 -1.1045 0.0408

19
N#C[C@@](O)(CN)COC(F)(F)F conformer 2, 0.011 eV
N -1.4602 -0.9318 -2.8198
C -0.8570 -0.4864 -1.9395
C -0.1333 0.1207 -0.7882
O 0.8928 0.9533 -1.2432
C -1.1441 0.9309 0.0338
N -1.5323 2.0874 -0.7620
C 0.4813 -1.0210 0.0031
O 0.9937 -0.4667 1.2156
C 1.7934 -1.2836 1.9151
F 2.8958 -1.6201 1.2428
F 2.1498 -0.6617 3.0219
F 1.1827 -2.4271 2.2483
H 0.4627 1.8019 -1.4285
H -0.6258 1.2762 0.9245
H -1.9731 0.2855 0.3359
H -2.2519 1.8503 -1.4320
H -1.8877 2.8291 -0.1783
H 1.2864 -1.4635 -0.5809
H -0.2732 -1.7734 0.2315

19
N#C[C@@](O)(CN)COC(F)(F)F conformer 3, 0.066 eV
N 1.1066 -2.1610 -1.5484
C 0.5362 -1.2750 -1.0725
C -0.2972 -0.2144 -0.4459
O -0.6997 0.7264 -1.3990
C -1.5322 -0.8949 0.1651
N -2.3626 -1.3675 -0.9330
C 0.4867 0.4973 0.6357
O 1.6855 0.9948 0.0470
C 2.4399 1.7473 0.8591
F 2.8259 1.0824 1.9556
F 1.7961 2.8397 1.2857
F 3.5135 2.1246 0.1978
H -1.4573 0.3188 -1.8457
H -2.0827 -0.1301 0.7120
H -1.2194 -1.6731 0.8654
H -3.3201 -1.4924 -0.6423
H -2.0280 -2.2539 -1.2872
H -0.1206 1.3226 1.0052
H 0.7293 -0.1916 1.4454

19
N#C[C@@](O)(CN)COC(F)(F)F conformer 4, 0.070 eV
N -0.7021 1.3861 -2.7660
C -0.4484 0.6516 -1.9101
C -0.0885 -0.2912 -0.8233
O -1.0814 -1.2802 -0.6801
C 1.1977 -1.0167 -1.2177
N 1.5786 -1.9336 -0.1568
C 0.0970 0.4792 0.4749
O -1.2049 0.9805 0.8133
C -1.2627 1.7042 1.9427
F -2.5156 2.0642 2.1374
F -0.5076 2.8026 1.8756
F -0.8475 1.0142 3.0085
H -1.8553 -0.8713 -0.2797
H 1.9862 -0.2770 -1.3543
H 1.0108 -1.4897 -2.1859
H 2.4860 -2.3327 -0.3493
H 0.9148 -2.6947 -0.1084
H 0.4519 -0.2030 1.2415
H 0.7909 1.3074 0.3376

**CC(C)c1coc(C2CC2)n1**

- 1: C1-C2-C4-C5 -118°; O6-C7-C8-C9 145°, 0.000
- 2: C1-C2-C4-C5 -119°; O6-C7-C8-C9 -34°, 0.013
- 3: C1-C2-C4-C5 62°; O6-C7-C8-C9 -35°, 0.092

**N#Cc1ccc(CCC[C@@H]2CO2)cc1**

- 1: C5-C6-C7-C8 102°; C6-C7-C8-C9 -65°; C7-C8-C9-C10 -67°; C8-C9-C10-C11 151°, 0.000
- 2: C5-C6-C7-C8 106°; C6-C7-C8-C9 -62°; C7-C8-C9-C10 -176°; C8-C9-C10-C11 143°, 0.053
- 3: C5-C6-C7-C8 88°; C6-C7-C8-C9 -179°; C7-C8-C9-C10 -63°; C8-C9-C10-C11 151°, 0.054
- 4: C5-C6-C7-C8 -76°; C6-C7-C8-C9 180°; C7-C8-C9-C10 -177°; C8-C9-C10-C11 142°, 0.060
- 5: C5-C6-C7-C8 -111°; C6-C7-C8-C9 61°; C7-C8-C9-C10 63°; C8-C9-C10-C11 135°, 0.071

**N[C@@H]1C[C@@H](B(O)O)CCS1**

- 1: H11-N1-C2-C3 179°; C3-C4-B5-O6 -6°; C4-B5-O6-H17 1°; C4-B5-O7-H18 179°; N1 on C2 axial; B5 on C4 equatorial, 0.000
- 2: H11-N1-C2-C3 -63°; C3-C4-B5-O6 8°; C4-B5-O6-H17 0°; C4-B5-O7-H18 1°; N1 on C2 axial; B5 on C4 equatorial, 0.131
- 3: H11-N1-C2-C3 -62°; C3-C4-B5-O6 -34°; C4-B5-O6-H17 -177°; C4-B5-O7-H18 178°; N1 on C2 axial; B5 on C4 equatorial, 0.134
- 4: H11-N1-C2-C3 71°; C3-C4-B5-O6 -54°; C4-B5-O6-H17 -180°; C4-B5-O7-H18 -1°; N1 on C2 axial; B5 on C4 equatorial, 0.137

**C[Si](C)(C)/C=C\[C@@H](O)C#N**

- 1: C1-Si2-C5-C6 36°; C5-C6-C7-O8 46°; C6-C7-O8-H23 52°, 0.000
- 2: C1-Si2-C5-C6 57°; C5-C6-C7-O8 132°; C6-C7-O8-H23 175°, 0.005
- 3: C1-Si2-C5-C6 -179°; C5-C6-C7-O8 110°; C6-C7-O8-H23 57°, 0.008
- 4: C1-Si2-C5-C6 -52°; C5-C6-C7-O8 -18°; C6-C7-O8-H23 173°, 0.047
- 5: C1-Si2-C5-C6 -163°; C5-C6-C7-O8 -28°; C6-C7-O8-H23 -52°, 0.054